Geometry of O=C(/C=C(\O)Cl)CC(F)(F)F, C5H4ClF3O2 (calculated, isolated molecules, Å, at the energy minimum)

Rotational constants (GHz): 1.944, 0.454, 0.401

15
C5H4ClF3O2
H -1.8728 0.3923 1.3220
O -0.4928 1.7487 -0.1826
C 1.1973 0.1191 -0.1623
O 1.7044 2.0910 -1.3579
F -2.1336 -1.0718 -0.8733
Cl 3.5763 0.3788 -1.3729
F -2.4839 -2.0515 1.0138
F -0.6023 -2.3087 -0.0003
C -1.0268 -0.2200 1.0230
C -0.1013 0.6300 0.1779
C 2.0143 0.9032 -0.9188
H -0.5090 -0.5894 1.9068
C -1.5630 -1.4195 0.2812
H 1.5205 -0.8557 0.1567
H 0.7726 2.2534 -1.0134